Relaxed molecules, calculated positions (Å). Atoms in no particular order

17
C7H8O2
C 0.325 -0.090 -1.457
H -0.762 0.222 3.580
H 1.396 0.021 -2.977
H -1.987 -1.043 3.491
H 3.437 0.894 -0.542
H 1.198 0.378 0.410
H -2.446 0.647 3.280
H -1.746 0.247 -1.529
C 2.637 0.582 -1.226
C 1.353 0.291 -0.652
H -1.293 -1.426 -1.336
C -1.672 -0.089 3.072
C -1.447 -0.206 1.635
O 2.886 0.503 -2.434
O 0.454 -0.214 -2.769
C -1.063 -0.415 -0.993
C -1.270 -0.303 0.446

Bonds of each atom but hydrogen, with their lengths:
C1: C10 1.360, O15 1.324, C16 1.499
C9: H5 1.098, C10 1.436, O14 1.236
C10: C1 1.360, H6 1.077, C9 1.436
C12: H2 1.088, H4 1.089, H7 1.088, C13 1.459
C13: C12 1.459, C17 1.206
O14: C9 1.236
O15: C1 1.324, H3 0.993
C16: C1 1.499, H8 1.092, H11 1.092, C17 1.458
C17: C13 1.206, C16 1.458

Double bonds: C1=C10, C9=O14
Triple bond: C13#C17

SMILES: CC#CC/C(O)=C/C=O

Atoms in the order of the SMILES: C12, C13, C17, C16, C1, O15, C10, C9, O14

20
C6H8F2N2O2
C -0.687 0.382 -1.468
O -1.113 -0.048 -2.510
F 2.336 1.615 0.372
H 0.243 -2.246 -1.354
H -1.949 -1.885 -0.626
N -1.080 1.572 -0.879
C 1.601 0.955 1.307
H 1.514 1.595 2.182
H -1.374 -2.857 0.539
H 0.789 -2.153 0.321
F 2.302 -0.160 1.644
O -0.741 2.753 1.069
N -1.276 -1.940 0.128
C -0.555 1.783 0.381
C 0.350 -0.262 -0.563
C 0.270 0.554 0.727
H -1.732 2.207 -1.311
H 1.319 -0.119 -1.046
H -0.290 0.000 1.483
C 0.074 -1.750 -0.395

Bonds of each atom but hydrogen, with their lengths:
C1: O2 1.205, N6 1.385, C15 1.520
O2: C1 1.205
F3: C7 1.360
N6: C1 1.385, C14 1.381, H17 1.007
C7: F3 1.360, H8 1.088, F11 1.359, C16 1.506
F11: C7 1.359
O12: C14 1.204
N13: H5 1.012, H9 1.010, C20 1.460
C14: N6 1.381, O12 1.204, C16 1.520
C15: C1 1.520, C16 1.529, H18 1.092, C20 1.523
C16: C7 1.506, C14 1.520, C15 1.529, H19 1.092
C20: H4 1.093, H10 1.089, N13 1.460, C15 1.523

Double bonds: C1=O2, O12=C14

SMILES: NC[C@H]1C(=O)NC(=O)[C@@H]1C(F)F

Atoms in the order of the SMILES: N13, C20, C15, C1, O2, N6, C14, O12, C16, C7, F11, F3